**Calculated proton affinities (gas phase, 298.15 K, ±2 kJ/mol)**

**C=CNC(C=C)C=O**

ion formed: atom, proton affinity (kJ/mol)
C=C[NH2+]C(C=C)C=O: N, 891

**C=CCC=CSCC=C**

C=CCC=C[SH+]CC=C: S, 854

**Nc1noc(B(O)O)n1**

Nc1noc(B(O)O)[nH+]1: N, 894
Nc1nc(B(O)O)o[nH+]1: N, 888
[NH3+]c1noc(B(O)O)n1: N, 829

**COC1CC(C#N)CO1**

C[OH+]C1CC(C#N)CO1: O, 820
COC1CC(C#[NH+])CO1: N, 812